Calculated conformers of CC(=O)CNC(=O)NN (gas phase, atoms numbered as in the SMILES, hydrogens last, machine-learned potential, ±0.4 kJ/mol):

| conformer | shape | energy above the lowest (kJ/mol) |
| --- | --- | --- |
| 1 | C1-C2-C4-N5 -175°; C2-C4-N5-C6 -155°; C4-N5-C6-O7 -10°; N5-C6-N8-N9 168°; C6-N8-N9-H17 -25° | 0.00 |
| 2 | C1-C2-C4-N5 -178°; C2-C4-N5-C6 -154°; C4-N5-C6-O7 -10°; N5-C6-N8-N9 168°; C6-N8-N9-H17 90° | 0.11 |
| 3 | C1-C2-C4-N5 169°; C2-C4-N5-C6 -73°; C4-N5-C6-O7 -21°; N5-C6-N8-N9 -23°; C6-N8-N9-H17 142° | 0.70 |
| 4 | C1-C2-C4-N5 163°; C2-C4-N5-C6 -77°; C4-N5-C6-O7 -14°; N5-C6-N8-N9 169°; C6-N8-N9-H17 -26° | 3.35 |
| 5 | C1-C2-C4-N5 29°; C2-C4-N5-C6 -91°; C4-N5-C6-O7 -2°; N5-C6-N8-N9 17°; C6-N8-N9-H17 100° | 4.53 |